# Computed electron affinities of radicals (isolated molecules, 298.15 K, from a machine-learned potential, ±0.02 eV)

| radical | anion | electron affinity (eV) |
| --- | --- | --- |
| C[CH]C(=O)c1cccc(N)c1 | C[CH-]C(=O)c1cccc(N)c1 | 1.835 |
| CCC(=O)c1cccc([NH])c1 | CCC(=O)c1cccc([NH-])c1 | 1.949 |